Calculated enthalpies of isomers (gas phase, 298.15 K)

**C8H12N4 (±2 kJ/mol)**

{"isomer": "NCN1CCc2cncnc2C1", "delta_h_relative_to_the_lowest_isomer_listed_kj_per_mol": 0}
{"isomer": "CN(C)c1nnc2c(n1)CCC2", "delta_h_relative_to_the_lowest_isomer_listed_kj_per_mol": 67}
{"isomer": "c1cc(NC[C@H]2CCN2)cnn1", "delta_h_relative_to_the_lowest_isomer_listed_kj_per_mol": 178}
{"isomer": "N#C[C@H]1N[C@@H](N)C[C@H]1C#CCN", "delta_h_relative_to_the_lowest_isomer_listed_kj_per_mol": 180}
{"isomer": "C1CC1CN[C@H]1Cc2[nH]nnc21", "delta_h_relative_to_the_lowest_isomer_listed_kj_per_mol": 360}

**C15H28N3O4P (±1.4 kJ/mol)**

{"isomer": "CP(C)[C@]12CN[C@H]([N+](=O)[O-])[C@H]3NCC[C@@H](CCO)[C@@]31CCCO2", "delta_h_relative_to_the_lowest_isomer_listed_kj_per_mol": 0}
{"isomer": "CP(C)[C@]12CN[C@H]([N+](=O)[O-])[C@H]3NCC[C@H](CCO)[C@]31CCCO2", "delta_h_relative_to_the_lowest_isomer_listed_kj_per_mol": 35}
{"isomer": "CP(C)[C@]12CN[C@@H]([N+](=O)[O-])[C@H]3NCC[C@H](CCO)[C@]31CCCO2", "delta_h_relative_to_the_lowest_isomer_listed_kj_per_mol": 74}
{"isomer": "CP(C)[C@]12CN[C@H]([N+](=O)[O-])[C@@H]3NCC[C@@H](CCO)[C@]31CCCO2", "delta_h_relative_to_the_lowest_isomer_listed_kj_per_mol": 126}

**C15H27NO (±1.1 kJ/mol)**

{"isomer": "C=C[C@H]1[C@H]2[C@H](C)C[C@H](C(C)(C)C)C[C@@H]2N[C@@H]1O", "delta_h_relative_to_the_lowest_isomer_listed_kj_per_mol": 0}
{"isomer": "C=C[C@H]1[C@@H]2[C@@H](C)C[C@H](C(C)(C)C)C[C@@H]2N[C@@H]1O", "delta_h_relative_to_the_lowest_isomer_listed_kj_per_mol": 9}
{"isomer": "C=C[C@H]1[C@H]2[C@@H](C[C@@H](C(C)(C)C)C[C@H]2C)N[C@H]1O", "delta_h_relative_to_the_lowest_isomer_listed_kj_per_mol": 21}
{"isomer": "C=C[C@H]1[C@H]2[C@@H](C)C[C@@H](C(C)(C)C)C[C@@H]2N[C@H]1O", "delta_h_relative_to_the_lowest_isomer_listed_kj_per_mol": 42}

**C19H18N4O (±4 kJ/mol)**

{"isomer": "N[C@H]1C[C@@H](C(=O)Nc2ncccn2)Cc2cc3ccccc3cc21", "delta_h_relative_to_the_lowest_isomer_listed_kj_per_mol": 0}
{"isomer": "O=C(c1cnc2ccccc2n1)N1CCC[C@H]1Nc1ccccc1", "delta_h_relative_to_the_lowest_isomer_listed_kj_per_mol": 69}
{"isomer": "O=C(N[C@H](c1ccccc1)c1cccnc1)[C@@H]1Cc2cn[nH]c2C1", "delta_h_relative_to_the_lowest_isomer_listed_kj_per_mol": 148}
{"isomer": "C#C[C@H]1c2nnc(C=C)cc2C[C@H](C#Cc2ncno2)[C@H]1C(C)C", "delta_h_relative_to_the_lowest_isomer_listed_kj_per_mol": 668}

**C14H12 (±3 kJ/mol)**

{"isomer": "C1=C[C@H]2C(=C1)C=C[C@@H]2c1ccccc1", "delta_h_relative_to_the_lowest_isomer_listed_kj_per_mol": 0}
{"isomer": "C#C[C@@H]1C=C[C@H](c2ccccc2)C=C1", "delta_h_relative_to_the_lowest_isomer_listed_kj_per_mol": 111}

**C18H21N3O2 (±1.4 kJ/mol)**

{"isomer": "C=Cc1ccc(C)c(/C=C\\c2ncc(C)[nH]2)c1[C@H](C)C[N+](=O)[O-]", "delta_h_relative_to_the_lowest_isomer_listed_kj_per_mol": 0}
{"isomer": "C=Cc1ccc(C)c(/C=C/c2ncc(C)[nH]2)c1[C@H](C)C[N+](=O)[O-]", "delta_h_relative_to_the_lowest_isomer_listed_kj_per_mol": 15}